## Reaction enthalpies from bond strengths (calculated, gas phase, 298.15 K, bond dissociation enthalpies in kJ/mol, ±1.9 kJ/mol)

C#CCCCCCl + O (water) → C#CO (hydroxyacetylene) + CCCCCl: ΔH 85.1 kJ/mol
  broken: C-C in C#CCCCCCl 524.9, O-H in O (water) 496.4
  formed: C-O in C#CO (hydroxyacetylene) 512.3, C-H in CCCCCl 423.9